Geometry and vibrations, computed (isolated molecules, Å, at the energy minimum)

[SiH3]C[C@@H]1CO1, C3H8OSi:

13
C3H8OSi
C 0.56 -0.86 -0.14
H 1.01 0.28 1.61
H 1.47 -0.70 -0.70
C -0.46 -1.70 -0.77
O 0.38 -2.23 0.26
H -0.69 -0.12 1.41
H 1.08 2.30 -0.68
H -0.40 2.87 1.13
H -0.30 -2.11 -1.76
Si -0.10 1.86 0.09
H -1.50 -1.56 -0.47
H -1.25 1.79 -0.84
C 0.20 0.19 0.87

Frequencies (harmonic, cm-1): 78, 128, 168, 378, 388, 522, 599, 762, 814, 853, 862, 947, 966, 970, 977, 1041, 1108, 1158, 1180, 1204, 1228, 1300, 1437, 1465, 1535, 2249, 2251, 2259, 3040, 3090, 3108, 3126, 3203
Zero-point energy: 2.752 eV
Entropy at 298.15 K (vibrations below 60 cm^-1 counted as 60): 334.3 J/(mol K)
Rotational constants (GHz): 11.593, 1.952, 1.820

C[Si](C)(C)[C@@H]1CC[C@@H](N(O)B(O)O)[C@@H]2CCCC[C@H]21, C13H28BNO3Si:

47
C13H28BNO3Si
H -2.17 -1.76 -0.65
C 1.92 -0.26 0.61
H -1.57 -5.24 0.61
H 1.03 -0.49 2.54
H 2.07 4.29 -1.85
C 1.23 -1.11 1.66
Si 1.98 1.92 -1.18
H -0.50 -1.85 3.87
H 1.86 -1.94 1.97
O -2.28 -4.30 2.72
C -1.01 -0.53 0.67
H 0.78 1.19 -3.24
H -0.78 2.00 -1.68
H -1.43 2.13 -0.06
O -1.23 -1.84 3.25
C 1.81 1.16 -2.88
H 0.82 1.54 0.95
H 2.42 1.70 -3.60
C -0.31 0.32 -0.40
C 1.03 0.88 0.10
H 0.11 -2.31 0.29
B -1.39 -3.76 1.84
H -2.41 0.26 -2.26
N -0.72 -2.54 2.11
C 3.80 1.94 -0.73
C -1.25 1.43 -0.89
O -1.09 -4.41 0.67
H 4.25 0.95 -0.80
H -2.43 -3.69 3.45
H -4.21 -0.36 -0.68
H 4.34 2.59 -1.41
H 0.40 3.84 -1.53
C -2.35 -1.06 0.17
H -3.23 1.71 -1.70
H 1.50 4.14 -0.19
H -1.20 0.13 1.53
H -3.52 0.70 0.54
C -2.59 0.88 -1.38
C -3.27 0.06 -0.31
H 2.20 -0.91 -0.24
H -0.11 -0.34 -1.26
H 2.85 0.13 1.01
H 2.13 0.12 -2.88
H 3.97 2.31 0.28
C 1.43 3.71 -1.19
H -2.84 -1.63 0.97
C -0.09 -1.66 1.14

Frequencies (harmonic, cm-1): 32, 38, 46, 64, 81, 115, 118, 134, 141, 152, 158, 163, 183, 198, 210, 213, 240, 253, 272, 287, 303, 311, 340, 362, 395, 404, 416, 445, 453, 461, 470, 492, 520, 551, 586, 600, 628, 658, 678, 694, 696, 730, 763, 781, 793, 806, 839, 856, 858, 862, 874, 878, 906, 935, 942, 978, 993, 1009, 1027, 1040, 1050, 1075, 1080, 1088, 1110, 1113, 1128, 1148, 1158, 1169, 1185, 1214, 1238, 1254, 1281, 1286, 1287, 1288, 1296, 1307, 1315, 1324, 1347, 1356, 1363, 1371, 1372, 1379, 1380, 1385, 1396, 1399, 1406, 1442, 1457, 1460, 1461, 1470, 1471, 1478, 1487, 1490, 1491, 1493, 1498, 1506, 1518, 2960, 2971, 3000, 3000, 3008, 3013, 3013, 3016, 3021, 3024, 3025, 3026, 3043, 3070, 3071, 3073, 3077, 3078, 3085, 3100, 3103, 3104, 3112, 3114, 3126, 3791, 3846, 3885
Zero-point energy: 11.187 eV
Entropy at 298.15 K (vibrations below 60 cm^-1 counted as 60): 640.9 J/(mol K)
Rotational constants (GHz): 0.579, 0.197, 0.169

C[Si](C)(C)[C@@H]1CC[C@@H](N(O)B(O)O)[C@H]2CCCC[C@@H]21, C13H28BNO3Si:

47
C13H28BNO3Si
C -0.64 1.42 1.15
H 1.88 -1.55 -2.43
H -1.49 2.06 1.38
H 0.22 2.09 1.02
O -0.41 -3.95 3.47
H 3.06 -1.53 1.19
B 0.36 -2.84 3.27
H -0.41 3.70 -1.23
H 1.44 -3.21 4.83
C 0.66 -0.62 2.01
H -1.13 -3.97 2.83
C -3.35 2.30 -0.70
C 1.19 0.35 -1.71
H -1.43 0.09 -3.41
H 1.60 1.32 -1.43
C 1.33 -0.37 0.66
H -3.93 1.51 -0.22
C 2.41 -1.38 0.32
C -0.89 0.63 -0.14
H -1.67 -0.11 0.13
C -0.79 3.12 -2.07
C 3.22 -0.92 -0.88
C 0.36 -0.20 -0.53
H -3.98 2.76 -1.46
H -1.43 3.77 -2.66
C -0.40 0.46 2.32
C -2.28 0.55 -2.90
H -2.92 -0.26 -2.55
C 2.32 -0.61 -2.07
H -2.84 1.12 -3.64
H 3.97 -1.66 -1.16
O -1.03 -2.25 1.42
H -0.11 1.01 3.21
H 3.77 -0.01 -0.61
N 0.15 -1.97 2.16
O 1.39 -2.55 4.13
H 0.02 -1.19 -0.85
H -1.35 -0.04 2.54
H -0.70 -2.56 0.57
H 0.55 0.50 -2.58
H 1.45 -0.58 2.76
H 0.06 2.83 -2.69
H 1.83 0.60 0.78
H 1.96 -2.35 0.11
H 2.90 -0.21 -2.90
H -3.15 3.06 0.06
Si -1.77 1.64 -1.47

Frequencies (harmonic, cm-1): 24, 33, 48, 66, 87, 106, 116, 128, 141, 147, 154, 166, 180, 192, 204, 216, 224, 242, 261, 296, 306, 310, 334, 361, 380, 398, 419, 450, 455, 458, 487, 534, 545, 595, 599, 623, 657, 681, 683, 693, 695, 703, 732, 764, 781, 797, 842, 857, 859, 862, 869, 880, 900, 916, 938, 974, 989, 1010, 1028, 1038, 1045, 1057, 1085, 1088, 1098, 1111, 1121, 1139, 1157, 1180, 1207, 1224, 1240, 1271, 1278, 1282, 1287, 1288, 1296, 1309, 1322, 1328, 1339, 1348, 1365, 1369, 1371, 1377, 1378, 1387, 1392, 1397, 1415, 1442, 1458, 1461, 1462, 1471, 1473, 1478, 1488, 1488, 1492, 1494, 1504, 1507, 1523, 2962, 2983, 2988, 3011, 3015, 3017, 3020, 3024, 3025, 3026, 3027, 3043, 3063, 3068, 3070, 3073, 3076, 3086, 3095, 3100, 3101, 3105, 3111, 3116, 3125, 3774, 3847, 3890
Zero-point energy: 11.194 eV
Entropy at 298.15 K (vibrations below 60 cm^-1 counted as 60): 641.8 J/(mol K)
Rotational constants (GHz): 0.503, 0.221, 0.182

C[Si](C)(C)[C@@H]1CC[C@H](N(O)B(O)O)[C@@H]2CCCC[C@H]21, C13H28BNO3Si:

47
C13H28BNO3Si
H -0.03 -0.81 3.11
O 2.33 -1.03 0.83
H -2.30 1.49 -3.06
C -0.54 -0.31 -0.29
H -0.95 -2.69 -1.73
C -1.77 2.40 -2.78
H -2.69 -2.53 -1.89
H -2.94 -2.52 0.58
O 3.67 -2.10 2.95
C 0.71 1.62 0.76
H -1.36 1.61 0.20
C -0.84 -2.45 1.03
H 3.96 -1.91 2.05
H 0.56 0.10 -3.22
H -1.57 -0.36 -2.19
H 1.33 1.28 2.81
H 0.38 -0.69 -0.74
C 0.51 1.01 2.14
H -2.07 -3.96 0.08
H -0.41 1.44 2.58
H 0.08 -2.88 0.63
H 2.02 -1.73 0.24
H 0.03 4.38 -0.93
B 2.37 -1.71 3.12
C -1.85 -2.27 -1.25
H -1.66 -0.54 1.49
C 0.34 -0.50 2.13
H 2.40 -2.16 5.00
H 1.67 1.31 0.36
H 0.69 4.30 -2.56
H -1.59 2.97 -3.70
H 0.74 2.71 0.86
H -2.63 -0.31 -0.80
H 1.63 3.69 -1.19
H -2.44 3.00 -2.16
C -0.71 -0.93 1.10
C 1.00 1.06 -2.94
H -0.96 -2.86 2.03
H 1.25 1.60 -3.86
N 1.59 -1.24 2.03
Si -0.16 2.09 -1.88
C -0.42 1.23 -0.21
H 1.93 0.87 -2.42
C -2.00 -2.87 0.14
C -1.70 -0.75 -1.19
O 1.78 -1.80 4.35
C 0.62 3.76 -1.61

Frequencies (harmonic, cm-1): 22, 37, 42, 65, 93, 115, 117, 132, 141, 159, 166, 176, 184, 194, 208, 218, 225, 251, 255, 303, 310, 314, 340, 366, 396, 407, 415, 433, 455, 459, 474, 502, 521, 576, 602, 626, 660, 666, 678, 694, 696, 729, 758, 770, 787, 803, 835, 855, 861, 865, 873, 879, 900, 914, 925, 978, 981, 1000, 1026, 1041, 1048, 1074, 1078, 1084, 1099, 1111, 1122, 1130, 1157, 1167, 1205, 1214, 1223, 1272, 1277, 1286, 1287, 1292, 1296, 1304, 1317, 1332, 1346, 1359, 1368, 1374, 1378, 1381, 1386, 1388, 1394, 1395, 1413, 1442, 1457, 1461, 1462, 1470, 1471, 1478, 1480, 1483, 1490, 1493, 1496, 1505, 1520, 2956, 2972, 2998, 3005, 3009, 3015, 3015, 3021, 3022, 3024, 3026, 3038, 3060, 3064, 3070, 3071, 3076, 3084, 3085, 3099, 3102, 3103, 3108, 3114, 3127, 3761, 3847, 3886
Zero-point energy: 11.189 eV
Entropy at 298.15 K (vibrations below 60 cm^-1 counted as 60): 637.8 J/(mol K)
Rotational constants (GHz): 0.498, 0.227, 0.184